## Torsional energies of FC(F)(F)c1ccc(-c2cncs2)cc1 (calculated, gas phase, the rest relaxed at each angle, atoms numbered as in the SMILES, hydrogens last, ±0.4 kJ/mol)

C7-C8-C9-C10 angle (degrees)	torsional energy (kJ/mol)
-150	0.0
-120	4.2
-90	9.2
-60	4.4
-30	0.0
0	1.1
30	0.0
60	4.4
90	9.2
120	4.2
150	0.0
180	1.1